# Computed conformers (isolated molecules, atoms numbered as in the SMILES, hydrogens last, from a machine-learned potential, ±0.004 eV)

## NS(=O)(=O)[C@@]1(SC[C@@H]2CC[C@@](O)(C=O)C2)CCCS1

| conformer | shape | energy above the lowest (eV) |
| --- | --- | --- |
| 1 | H20-N1-S2-O3 -63°; N1-S2-C5-S6 -49°; S2-C5-S6-C7 -72°; C5-S6-C7-C8 111°; S6-C7-C8-C9 174°; hydrogen bond O12-H···O14 2.02 Å | 0.000 |
| 2 | H20-N1-S2-O3 17°; N1-S2-C5-S6 172°; S2-C5-S6-C7 60°; C5-S6-C7-C8 170°; S6-C7-C8-C9 -63°; hydrogen bond O12-H···O14 2.04 Å | 0.002 |
| 3 | H20-N1-S2-O3 -47°; N1-S2-C5-S6 63°; S2-C5-S6-C7 71°; C5-S6-C7-C8 141°; S6-C7-C8-C9 52°; hydrogen bond O12-H···O14 2.03 Å | 0.019 |
| 4 | H20-N1-S2-O3 136°; N1-S2-C5-S6 63°; S2-C5-S6-C7 75°; C5-S6-C7-C8 103°; S6-C7-C8-C9 178°; hydrogen bond O12-H···O14 2.04 Å | 0.041 |
| 5 | H20-N1-S2-O3 -48°; N1-S2-C5-S6 62°; S2-C5-S6-C7 77°; C5-S6-C7-C8 -171°; S6-C7-C8-C9 -61° | 0.069 |

## NS(=O)(=O)[C@@]1(SC[C@H]2CC[C@](O)(C=O)C2)CCCS1

| conformer | shape | energy above the lowest (eV) |
| --- | --- | --- |
| 1 | H20-N1-S2-O3 23°; N1-S2-C5-S6 -178°; S2-C5-S6-C7 -75°; C5-S6-C7-C8 111°; S6-C7-C8-C9 64°; hydrogen bond O12-H···O14 2.04 Å | 0.000 |
| 2 | H20-N1-S2-O3 3°; N1-S2-C5-S6 65°; S2-C5-S6-C7 73°; C5-S6-C7-C8 155°; S6-C7-C8-C9 173°; hydrogen bond O12-H···O14 2.03 Å | 0.004 |
| 3 | H20-N1-S2-O3 -130°; N1-S2-C5-S6 65°; S2-C5-S6-C7 76°; C5-S6-C7-C8 166°; S6-C7-C8-C9 175°; hydrogen bond O12-H···O14 2.04 Å | 0.006 |
| 4 | H20-N1-S2-O3 138°; N1-S2-C5-S6 61°; S2-C5-S6-C7 61°; C5-S6-C7-C8 65°; S6-C7-C8-C9 57°; hydrogen bond O12-H···O14 2.04 Å | 0.057 |
| 5 | H20-N1-S2-O3 -109°; N1-S2-C5-S6 171°; S2-C5-S6-C7 56°; C5-S6-C7-C8 160°; S6-C7-C8-C9 63°; hydrogen bond O12-H···O14 2.04 Å | 0.076 |

## C[S@@](=O)[C@@H]1C[C@@H]1/C=C/c1ccc(C#N)cc1

| conformer | shape | energy above the lowest (eV) |
| --- | --- | --- |
| 1 | C1-S2-C4-C5 155°; C5-C6-C7-C8 153°; C7-C8-C9-C10 0° | 0.000 |
| 2 | C1-S2-C4-C5 159°; C5-C6-C7-C8 22°; C7-C8-C9-C10 12° | 0.085 |
| 3 | C1-S2-C4-C5 160°; C5-C6-C7-C8 20°; C7-C8-C9-C10 167° | 0.086 |

## C[S@@](=O)[C@@H]1C[C@H]1/C=C\c1ccc(C#N)cc1

| conformer | shape | energy above the lowest (eV) |
| --- | --- | --- |
| 1 | C1-S2-C4-C5 -76°; C5-C6-C7-C8 122°; C7-C8-C9-C10 -148° | 0.000 |
| 2 | C1-S2-C4-C5 -79°; C5-C6-C7-C8 115°; C7-C8-C9-C10 38° | 0.001 |
| 3 | C1-S2-C4-C5 -79°; C5-C6-C7-C8 -48°; C7-C8-C9-C10 -33° | 0.033 |
| 4 | C1-S2-C4-C5 -77°; C5-C6-C7-C8 -46°; C7-C8-C9-C10 147° | 0.034 |

## C(=C/c1cccs1)/OCCc1ccccc1

| conformer | shape | energy above the lowest (eV) |
| --- | --- | --- |
| 1 | C1-C2-C3-C4 -3°; C2-C1-O8-C9 -157°; C1-O8-C9-C10 75°; O8-C9-C10-C11 59°; C9-C10-C11-C12 -87° | 0.000 |
| 2 | C1-C2-C3-C4 6°; C2-C1-O8-C9 158°; C1-O8-C9-C10 -98°; O8-C9-C10-C11 60°; C9-C10-C11-C12 -93° | 0.023 |
| 3 | C1-C2-C3-C4 -1°; C2-C1-O8-C9 157°; C1-O8-C9-C10 173°; O8-C9-C10-C11 57°; C9-C10-C11-C12 70° | 0.038 |
| 4 | C1-C2-C3-C4 -5°; C2-C1-O8-C9 164°; C1-O8-C9-C10 165°; O8-C9-C10-C11 60°; C9-C10-C11-C12 -97° | 0.038 |
| 5 | C1-C2-C3-C4 0°; C2-C1-O8-C9 177°; C1-O8-C9-C10 176°; O8-C9-C10-C11 -180°; C9-C10-C11-C12 87° | 0.049 |

## FC[C@@H]1O[C@@H]1c1ccc(Cl)cc1

| conformer | shape | energy above the lowest (eV) |
| --- | --- | --- |
| 1 | F1-C2-C3-O4 169°; O4-C5-C6-C7 4° | 0.000 |
| 2 | F1-C2-C3-O4 47°; O4-C5-C6-C7 6° | 0.118 |